Bond strengths (calculated, gas phase, 298.15 K, machine-learned potential, ±0.6 kcal/mol)

C=CC1CCC(C=O)C(C(F)(F)F)C1

| bond | radicals formed | bond dissociation enthalpy (kcal/mol) |
| --- | --- | --- |
| C-C | vinyl radical ([CH]=C) + O=CC1CC[CH]CC1C(F)(F)F | 99.9 |
| C-C | C=CC1CC[CH]C(C(F)(F)F)C1 + formyl radical ([CH]=O) | 81.0 |
| C-C | C=CC1C[CH]C(C=O)CC1 + F[C](F)F | 98.4 |
| C-F | C=CC1CCC(C=O)C([C](F)F)C1 + fluorine atom ([F]) | 126.4 |
| C-H | [CH]=CC1CCC(C=O)C(C(F)(F)F)C1 + hydrogen atom ([H]) | 111.0 |
| C-H | C=[C]C1CCC(C=O)C(C(F)(F)F)C1 + hydrogen atom ([H]) | 108.1 |
| C-H | C=C[C]1CCC(C=O)C(C(F)(F)F)C1 + hydrogen atom ([H]) | 85.2 |
| C-H | C=CC1[CH]CC(C=O)C(C(F)(F)F)C1 + hydrogen atom ([H]) | 100.0 |
| C-H | C=CC1C[CH]C(C=O)C(C(F)(F)F)C1 + hydrogen atom ([H]) | 99.5 |
| C-H | C=CC1CC[C](C=O)C(C(F)(F)F)C1 + hydrogen atom ([H]) | 88.5 |
| C-H | C=CC1CCC([C]=O)C(C(F)(F)F)C1 + hydrogen atom ([H]) | 89.3 |
| C-H | C=CC1CCC(C=O)[C](C(F)(F)F)C1 + hydrogen atom ([H]) | 99.0 |
| C-H | C=CC1[CH]C(C(F)(F)F)C(C=O)CC1 + hydrogen atom ([H]) | 100.2 |

C=CC1CCC(F)C(OC)C1

| bond | radicals formed | bond dissociation enthalpy (kcal/mol) |
| --- | --- | --- |
| C-C | vinyl radical ([CH]=C) + COC1C[CH]CCC1F | 99.9 |
| C-F | C=CC1CC[CH]C(OC)C1 + fluorine atom ([F]) | 114.8 |
| C-O | C=CC1C[CH]C(F)CC1 + methoxy radical (C[O]) | 86.3 |
| C-O | C=CC1CCC(F)C([O])C1 + methyl radical ([CH3]) | 84.5 |
| C-H | [CH]=CC1CCC(F)C(OC)C1 + hydrogen atom ([H]) | 111.4 |
| C-H | C=[C]C1CCC(F)C(OC)C1 + hydrogen atom ([H]) | 108.3 |
| C-H | C=C[C]1CCC(F)C(OC)C1 + hydrogen atom ([H]) | 84.0 |
| C-H | C=CC1[CH]CC(F)C(OC)C1 + hydrogen atom ([H]) | 99.8 |
| C-H | C=CC1C[CH]C(F)C(OC)C1 + hydrogen atom ([H]) | 100.1 |
| C-H | C=CC1CC[C](F)C(OC)C1 + hydrogen atom ([H]) | 98.5 |
| C-H | C=CC1CCC(F)[C](OC)C1 + hydrogen atom ([H]) | 96.6 |
| C-H | [CH2]OC1CC(C=C)CCC1F + hydrogen atom ([H]) | 96.5 |
| C-H | C=CC1[CH]C(OC)C(F)CC1 + hydrogen atom ([H]) | 100.1 |

C=CC1CCC(F)CC1N(C)C

| bond | radicals formed | bond dissociation enthalpy (kcal/mol) |
| --- | --- | --- |
| C-C | vinyl radical ([CH]=C) + CN(C)C1[CH]CCC(F)C1 | 99.7 |
| C-F | C=CC1CC[CH]CC1N(C)C + fluorine atom ([F]) | 115.1 |
| C-N | C=CC1[CH]CC(F)CC1 + C[N]C | 77.4 |
| C-N | C=CC1CCC(F)CC1[N]C + methyl radical ([CH3]) | 76.5 |
| C-H | [CH]=CC1CCC(F)CC1N(C)C + hydrogen atom ([H]) | 111.6 |
| C-H | C=[C]C1CCC(F)CC1N(C)C + hydrogen atom ([H]) | 108.2 |
| C-H | C=C[C]1CCC(F)CC1N(C)C + hydrogen atom ([H]) | 84.4 |
| C-H | C=CC1[CH]CC(F)CC1N(C)C + hydrogen atom ([H]) | 99.6 |
| C-H | C=CC1C[CH]C(F)CC1N(C)C + hydrogen atom ([H]) | 100.5 |
| C-H | C=CC1CC[C](F)CC1N(C)C + hydrogen atom ([H]) | 98.3 |
| C-H | C=CC1CCC(F)[CH]C1N(C)C + hydrogen atom ([H]) | 100.5 |
| C-H | C=CC1CCC(F)C[C]1N(C)C + hydrogen atom ([H]) | 92.7 |
| C-H | [CH2]N(C)C1CC(F)CCC1C=C + hydrogen atom ([H]) | 91.0 |

C=CC1CCC(N)CC1C#N

| bond | radicals formed | bond dissociation enthalpy (kcal/mol) |
| --- | --- | --- |
| C-C | vinyl radical ([CH]=C) + N#CC1[CH]CCC(N)C1 | 100.9 |
| C-N | C=CC1CC[CH]CC1C#N + amino radical ([NH2]) | 87.1 |
| C-C | C=CC1[CH]CC(N)CC1 + [C]#N | 120.6 |
| C-H | [CH]=CC1CCC(N)CC1C#N + hydrogen atom ([H]) | 111.4 |
| C-H | C=[C]C1CCC(N)CC1C#N + hydrogen atom ([H]) | 109.1 |
| C-H | C=C[C]1CCC(N)CC1C#N + hydrogen atom ([H]) | 85.5 |
| C-H | C=CC1[CH]CC(N)CC1C#N + hydrogen atom ([H]) | 99.9 |
| C-H | C=CC1C[CH]C(N)CC1C#N + hydrogen atom ([H]) | 100.1 |
| C-H | C=CC1CC[C](N)CC1C#N + hydrogen atom ([H]) | 91.2 |
| N-H | C=CC1CCC([NH])CC1C#N + hydrogen atom ([H]) | 101.2 |
| C-H | C=CC1CCC(N)[CH]C1C#N + hydrogen atom ([H]) | 101.3 |
| C-H | C=CC1CCC(N)C[C]1C#N + hydrogen atom ([H]) | 91.2 |

C=CC1CCC(NC(C)=O)CC1C1CC1

| bond | radicals formed | bond dissociation enthalpy (kcal/mol) |
| --- | --- | --- |
| C-C | vinyl radical ([CH]=C) + CC(=O)NC1CC[CH]C(C2CC2)C1 | 99.7 |
| C-N | C=CC1CC[CH]CC1C1CC1 + CC([NH])=O | 97.3 |
| C-N | C=CC1CCC([NH])CC1C1CC1 + acetyl radical (C[C]=O) | 97.2 |
| C-C | C=CC1CCC(N[C]=O)CC1C1CC1 + methyl radical ([CH3]) | 88.0 |
| C-C | C=CC1[CH]CC(NC(C)=O)CC1 + [CH]1CC1 | 98.2 |
| C-H | [CH]=CC1CCC(NC(C)=O)CC1C1CC1 + hydrogen atom ([H]) | 111.0 |
| C-H | C=[C]C1CCC(NC(C)=O)CC1C1CC1 + hydrogen atom ([H]) | 107.9 |
| C-H | C=C[C]1CCC(NC(C)=O)CC1C1CC1 + hydrogen atom ([H]) | 84.8 |
| C-H | C=CC1[CH]CC(NC(C)=O)CC1C1CC1 + hydrogen atom ([H]) | 99.3 |
| C-H | C=CC1C[CH]C(NC(C)=O)CC1C1CC1 + hydrogen atom ([H]) | 99.5 |
| C-H | C=CC1CC[C](NC(C)=O)CC1C1CC1 + hydrogen atom ([H]) | 95.2 |
| N-H | C=CC1CCC([N]C(C)=O)CC1C1CC1 + hydrogen atom ([H]) | 107.2 |
| C-H | [CH2]C(=O)NC1CCC(C=C)C(C2CC2)C1 + hydrogen atom ([H]) | 99.8 |
| C-H | C=CC1CCC(NC(C)=O)[CH]C1C1CC1 + hydrogen atom ([H]) | 99.7 |
| C-H | C=CC1CCC(NC(C)=O)C[C]1C1CC1 + hydrogen atom ([H]) | 96.2 |
| C-H | C=CC1CCC(NC(C)=O)CC1[C]1CC1 + hydrogen atom ([H]) | 106.5 |
| C-H | C=CC1CCC(NC(C)=O)CC1C1[CH]C1 + hydrogen atom ([H]) | 108.7 |

C=CC1CCC(OC(C)=O)C(C(C)=O)C1

| bond | radicals formed | bond dissociation enthalpy (kcal/mol) |
| --- | --- | --- |
| C-C | vinyl radical ([CH]=C) + CC(=O)OC1CC[CH]CC1C(C)=O | 99.9 |
| C-O | C=CC1CC[CH]C(C(C)=O)C1 + CC([O])=O | 91.5 |
| C-O | C=CC1CCC([O])C(C(C)=O)C1 + acetyl radical (C[C]=O) | 100.6 |
| C-C | C=CC1CCC(O[C]=O)C(C(C)=O)C1 + methyl radical ([CH3]) | 93.9 |
| C-C | C=CC1C[CH]C(OC(C)=O)CC1 + acetyl radical (C[C]=O) | 83.4 |
| C-C | C=CC1CCC(OC(C)=O)C([C]=O)C1 + methyl radical ([CH3]) | 85.0 |
| C-H | [CH]=CC1CCC(OC(C)=O)C(C(C)=O)C1 + hydrogen atom ([H]) | 111.1 |
| C-H | C=[C]C1CCC(OC(C)=O)C(C(C)=O)C1 + hydrogen atom ([H]) | 108.2 |
| C-H | C=C[C]1CCC(OC(C)=O)C(C(C)=O)C1 + hydrogen atom ([H]) | 83.9 |
| C-H | C=CC1[CH]CC(OC(C)=O)C(C(C)=O)C1 + hydrogen atom ([H]) | 99.7 |
| C-H | C=CC1C[CH]C(OC(C)=O)C(C(C)=O)C1 + hydrogen atom ([H]) | 100.4 |
| C-H | C=CC1CC[C](OC(C)=O)C(C(C)=O)C1 + hydrogen atom ([H]) | 100.6 |
| C-H | [CH2]C(=O)OC1CCC(C=C)CC1C(C)=O + hydrogen atom ([H]) | 98.6 |
| C-H | C=CC1CCC(OC(C)=O)[C](C(C)=O)C1 + hydrogen atom ([H]) | 91.7 |
| C-H | [CH2]C(=O)C1CC(C=C)CCC1OC(C)=O + hydrogen atom ([H]) | 96.1 |
| C-H | C=CC1[CH]C(C(C)=O)C(OC(C)=O)CC1 + hydrogen atom ([H]) | 100.5 |

C=CC1CCC(S(C)(=O)=O)C(C(N)=O)C1

| bond | radicals formed | bond dissociation enthalpy (kcal/mol) |
| --- | --- | --- |
| C-C | vinyl radical ([CH]=C) + CS(=O)(=O)C1CC[CH]CC1C(N)=O | 100.1 |
| C-S | C=CC1CC[CH]C(C(N)=O)C1 + C[S](=O)=O | 73.8 |
| C-S | C=CC1CCC([S](=O)=O)C(C(N)=O)C1 + methyl radical ([CH3]) | 71.7 |
| C-C | C=CC1C[CH]C(S(C)(=O)=O)CC1 + N[C]=O | 87.9 |
| C-N | C=CC1CCC(S(C)(=O)=O)C([C]=O)C1 + amino radical ([NH2]) | 102.8 |
| C-H | [CH]=CC1CCC(S(C)(=O)=O)C(C(N)=O)C1 + hydrogen atom ([H]) | 111.1 |
| C-H | C=[C]C1CCC(S(C)(=O)=O)C(C(N)=O)C1 + hydrogen atom ([H]) | 108.2 |
| C-H | C=C[C]1CCC(S(C)(=O)=O)C(C(N)=O)C1 + hydrogen atom ([H]) | 84.0 |
| C-H | C=CC1[CH]CC(S(C)(=O)=O)C(C(N)=O)C1 + hydrogen atom ([H]) | 99.9 |
| C-H | C=CC1C[CH]C(S(C)(=O)=O)C(C(N)=O)C1 + hydrogen atom ([H]) | 99.8 |
| C-H | C=CC1CC[C](S(C)(=O)=O)C(C(N)=O)C1 + hydrogen atom ([H]) | 95.3 |
| C-H | [CH2]S(=O)(=O)C1CCC(C=C)CC1C(N)=O + hydrogen atom ([H]) | 104.0 |
| C-H | C=CC1CCC(S(C)(=O)=O)[C](C(N)=O)C1 + hydrogen atom ([H]) | 93.8 |
| N-H | C=CC1CCC(S(C)(=O)=O)C(C([NH])=O)C1 + hydrogen atom ([H]) | 113.2 |
| C-H | C=CC1[CH]C(C(N)=O)C(S(C)(=O)=O)CC1 + hydrogen atom ([H]) | 100.5 |

C=CC1CCC([N+](=O)[O-])CC1c1ccccc1

| bond | radicals formed | bond dissociation enthalpy (kcal/mol) |
| --- | --- | --- |
| C-C | vinyl radical ([CH]=C) + O=[N+]([O-])C1CC[CH]C(c2ccccc2)C1 | 100.1 |
| C-C | C=CC1[CH]CC([N+](=O)[O-])CC1 + phenyl radical ([c]1ccccc1) | 102.2 |
| C-H | [CH]=CC1CCC([N+](=O)[O-])CC1c1ccccc1 + hydrogen atom ([H]) | 111.6 |
| C-H | C=[C]C1CCC([N+](=O)[O-])CC1c1ccccc1 + hydrogen atom ([H]) | 108.3 |
| C-H | C=C[C]1CCC([N+](=O)[O-])CC1c1ccccc1 + hydrogen atom ([H]) | 85.3 |
| C-H | C=CC1[CH]CC([N+](=O)[O-])CC1c1ccccc1 + hydrogen atom ([H]) | 99.5 |
| C-H | C=CC1C[CH]C([N+](=O)[O-])CC1c1ccccc1 + hydrogen atom ([H]) | 100.7 |
| C-H | C=CC1CC[C]([N+](=O)[O-])CC1c1ccccc1 + hydrogen atom ([H]) | 94.7 |
| C-H | C=CC1CCC([N+](=O)[O-])[CH]C1c1ccccc1 + hydrogen atom ([H]) | 99.4 |
| C-H | C=CC1CCC([N+](=O)[O-])C[C]1c1ccccc1 + hydrogen atom ([H]) | 89.4 |
| C-H | C=CC1CCC([N+](=O)[O-])CC1c1[c]cccc1 + hydrogen atom ([H]) | 111.9 |
| C-H | C=CC1CCC([N+](=O)[O-])CC1c1c[c]ccc1 + hydrogen atom ([H]) | 112.6 |
| C-H | C=CC1CCC([N+](=O)[O-])CC1c1cc[c]cc1 + hydrogen atom ([H]) | 113.0 |
| C-N | C=CC1CC[CH]CC1c1ccccc1 + O=[N+][O-] | 62.9 |